Bonds broken and formed (computed, isolated molecules, 298.15 K, bond dissociation enthalpies in kJ/mol, machine-learned potential, ±2 kJ/mol):

CCC(N)C(=O)NCC(F)(F)F + F (hydrogen fluoride) -> CF (fluoromethane) + CC(N)C(=O)NCC(F)(F)F; broken C-C in CCC(N)C(=O)NCC(F)(F)F 377, F-H in F (hydrogen fluoride) 570; formed C-F in CF (fluoromethane) 461, C-H in CC(N)C(=O)NCC(F)(F)F 428; ΔH 947 - 889 = 58 kJ/mol

CCC(N)C(=O)NCC1CC1 + C (methane) -> CC(C)C(N)C(=O)NCC1CC1 + [H][H] (hydrogen); broken C-H in CCC(N)C(=O)NCC1CC1 412, C-H in C (methane) 438; formed C-C in CC(C)C(N)C(=O)NCC1CC1 367, H-H in [H][H] (hydrogen) 435; ΔH 850 - 802 = 48 kJ/mol

CCC(N)C(=O)NCCO + [H][H] (hydrogen) -> C (methane) + CC(N)C(=O)NCCO; broken C-C in CCC(N)C(=O)NCCO 369, H-H in [H][H] (hydrogen) 435; formed C-H in C (methane) 438, C-H in CC(N)C(=O)NCCO 428; ΔH 804 - 866 = -62 kJ/mol